Enthalpies of isomers, calculated (gas phase, 298.15 K)

C9H11BO3S (±0.2 kcal/mol):

isomer,relative enthalpy (kcal/mol)
C=C(CO/C=C\c1cccs1)B(O)O,0.0
C=C(CO/C=C/c1cccs1)B(O)O,1.8

C9H10O2 (±0.2 kcal/mol):

isomer,relative enthalpy (kcal/mol)
C#C[C@H](C=C)O/C=C/[C@@H]1CO1,0.0
C#C[C@H](C=C)O/C=C\[C@@H]1CO1,0.5
C#C[C@H](C=C)O/C=C/[C@H]1CO1,0.5
C#C[C@H](C=C)O/C=C\[C@H]1CO1,0.6

C12H13ClN4O2S2 (±0.3 kcal/mol):

isomer,relative enthalpy (kcal/mol)
O=C(Cn1nnc2c1[C@H](S)C[C@H]2Cl)c1nscc1CCO,0.0
O=C(Cn1nnc2c1[C@H](S)C[C@@H]2Cl)c1nscc1CCO,1.1

C8H16SSi (±0.5 kcal/mol):

isomer,relative enthalpy (kcal/mol)
C=C[C@H]([SiH3])S/C=C\C(C)C,49.0
C[Si](C)(C)[C@H]1CC[C@H]2S[C@H]21,0.0
C=CCS/C=C/[Si](C)(C)C,19.7
CS[C@H]1C=C([Si](C)(C)C)C1,26.5

C18H32O3S (±0.3 kcal/mol):

isomer,relative enthalpy (kcal/mol)
CCO[C@H]1CC[C@H](OC)O[C@H]1CCC[C@@]12CCC[C@H]1CSC2,7.4
CCO[C@H]1CC[C@H](OC)O[C@@H]1CCC[C@]12CCC[C@@H]1CSC2,5.7
CCO[C@H]1CC[C@H](OC)O[C@H]1CCC[C@]12CCC[C@H]1CSC2,0.0
CCO[C@H]1CC[C@H](OC)O[C@@H]1CCC[C@]12CCC[C@H]1CSC2,1.6

C14H15FO (±0.3 kcal/mol):

isomer,relative enthalpy (kcal/mol)
C=C(C)C(=C)CO/C=C/c1ccc(F)cc1,0.4
C=C(C)C(=C)CO/C=C\c1ccc(F)cc1,0.0

C11H9N9OS2 (±0.3 kcal/mol):

isomer,relative enthalpy (kcal/mol)
CSc1cnncc1/N=C\c1n[nH]c(/N=N/c2conn2)c1S,6.1
CSc1cnncc1/N=C/c1n[nH]c(/N=N/c2conn2)c1S,0.0

C13H13F3O2 (±0.8 kcal/mol):

isomer,relative enthalpy (kcal/mol)
C#CCCOCOCc1ccc(C(F)(F)F)cc1,63.3
O=C(O)[C@H](CC1CC1)c1ccc(C(F)(F)F)cc1,8.9
CC#CCOCOCc1ccc(C(F)(F)F)cc1,60.7
C=CCC[C@H](C(=O)O)c1ccc(C(F)(F)F)cc1,2.5
C=C(C)COC(=O)Cc1ccc(C(F)(F)F)cc1,9.1
O=C(CC1CC1)OCc1ccc(C(F)(F)F)cc1,18.8
C=C(C)C[C@H](C(=O)O)c1ccc(C(F)(F)F)cc1,0.0
C=C[C@H](O/C=C/CO)c1ccc(C(F)(F)F)cc1,45.4
Cc1ccc([C@H]2CC[C@H](OC(F)(F)F)C2=O)cc1,6.2
C=C[C@H](OC)O/C=C\c1ccc(C(F)(F)F)cc1,45.3
CC(=O)C[C@H](CC=O)c1ccc(C(F)(F)F)cc1,8.7
CC(=O)[C@H](CC=O)Cc1ccc(C(F)(F)F)cc1,6.6